**Electron affinities of radicals, computed (isolated molecules, 298.15 K, from a machine-learned potential, ±0.4 kcal/mol)**

| radical | anion | electron affinity (kcal/mol) |
| --- | --- | --- |
| [CH2]S(=O)C=CCN | [CH2-]S(=O)C=CCN | 43.5 |
| CS(=O)C=CC[NH] | CS(=O)C=CC[NH-] | 30.3 |